Bond dissociation enthalpies (computed, gas phase, 298.15 K, machine-learned potential, ±2 kJ/mol)

C#CC1CS1

| bond | radicals formed | bond dissociation enthalpy (kJ/mol) |
| --- | --- | --- |
| C-H | [C]#CC1CS1 + hydrogen atom ([H]) | 553.5 |
| C-C | [C]#C + [CH]1CS1 | 523.4 |
| C-H | C#CC1[CH]S1 + hydrogen atom ([H]) | 422.6 |
| C-H | C#C[C]1CS1 + hydrogen atom ([H]) | 390.6 |

N#CC1=CCCC1CO

| bond | radicals formed | bond dissociation enthalpy (kJ/mol) |
| --- | --- | --- |
| C-C | [C]#N + OCC1[C]=CCC1 | 571.8 |
| C-H | N#CC1=[C]CCC1CO + hydrogen atom ([H]) | 480.4 |
| O-H | N#CC1=CCCC1C[O] + hydrogen atom ([H]) | 441.9 |
| C-H | N#CC1=CC[CH]C1CO + hydrogen atom ([H]) | 409.5 |
| C-H | N#CC1=CCCC1[CH]O + hydrogen atom ([H]) | 401.8 |
| C-O | [CH2]C1CCC=C1C#N + hydroxyl radical ([OH]) | 399.8 |
| C-H | N#CC1=CCC[C]1CO + hydrogen atom ([H]) | 359.8 |
| C-H | N#CC1=C[CH]CC1CO + hydrogen atom ([H]) | 341.7 |
| C-C | N#CC1=CCC[CH]1 + [CH2]O | 308.1 |

CN(C)c1ccc2cc(C=O)oc2c1

| bond | radicals formed | bond dissociation enthalpy (kJ/mol) |
| --- | --- | --- |
| C-H | CN(C)c1ccc2[c]c(C=O)oc2c1 + hydrogen atom ([H]) | 503.2 |
| C-H | CN(C)c1[c]c2oc(C=O)cc2cc1 + hydrogen atom ([H]) | 478.5 |
| C-H | CN(C)c1c[c]c2cc(C=O)oc2c1 + hydrogen atom ([H]) | 474.5 |
| C-H | CN(C)c1[c]cc2cc(C=O)oc2c1 + hydrogen atom ([H]) | 466.9 |
| C-C | CN(C)c1ccc2c[c]oc2c1 + formyl radical ([CH]=O) | 445.8 |
| C-N | C[N]C + O=Cc1cc2cc[c]cc2o1 | 399.1 |
| C-H | CN(C)c1ccc2cc([C]=O)oc2c1 + hydrogen atom ([H]) | 380.3 |
| C-H | [CH2]N(C)c1ccc2cc(C=O)oc2c1 + hydrogen atom ([H]) | 377.2 |
| C-N | methyl radical ([CH3]) + C[N]c1ccc2cc(C=O)oc2c1 | 286.8 |